Computed deprotonation enthalpies (gas phase, 298.15 K, ±2 kJ/mol):

O=C(O)N1CCOC(Cl)C1

{"ion_formed": "O=C([O-])N1CCOC(Cl)C1", "atom": "O", "deprotonation_enthalpy_kj_per_mol": 1413.7}

O=C(O)N1CCOCC1

{"ion_formed": "O=C([O-])N1CCOCC1", "atom": "O", "deprotonation_enthalpy_kj_per_mol": 1429.8}

O=CC1CN(C(=O)O)CCO1

{"ion_formed": "O=CC1CN(C(=O)[O-])CCO1", "atom": "O", "deprotonation_enthalpy_kj_per_mol": 1411.7}
{"ion_formed": "O=C[C-]1CN(C(=O)O)CCO1", "atom": "C", "deprotonation_enthalpy_kj_per_mol": 1488.2}

O=CC1CN(C(F)(F)F)CCO1

{"ion_formed": "O=C[C-]1CN(C(F)(F)F)CCO1", "atom": "C", "deprotonation_enthalpy_kj_per_mol": 1487.8}

O=CC1CN(C=O)CCO1

{"ion_formed": "O=C[C-]1CN(C=O)CCO1", "atom": "C", "deprotonation_enthalpy_kj_per_mol": 1477.8}

O=CC1CN(CO)CCO1

{"ion_formed": "O=C[C-]1CN(CO)CCO1", "atom": "C", "deprotonation_enthalpy_kj_per_mol": 1507.5}
{"ion_formed": "O=CC1CN(C[O-])CCO1", "atom": "O", "deprotonation_enthalpy_kj_per_mol": 1517.9}

O=CC1CN(F)CCO1

{"ion_formed": "O=C[C-]1CN(F)CCO1", "atom": "C", "deprotonation_enthalpy_kj_per_mol": 1485.3}

O=CC1CN(S)CCO1

{"ion_formed": "O=CC1CN([S-])CCO1", "atom": "S", "deprotonation_enthalpy_kj_per_mol": 1445.7}
{"ion_formed": "O=C[C-]1CN(S)CCO1", "atom": "C", "deprotonation_enthalpy_kj_per_mol": 1496.6}